**Reaction thermochemistry (calculated, isolated molecules, 298.15 K, ±0.03 eV)**

reaction: type | heat of reaction (eV) | Gibbs energy of reaction (eV)
CSc1nc(C#N)cc(C(N)=O)n1 + chlorine (ClCl) -> CSc1nc(C#N)c(Cl)c(C(N)=O)n1 + hydrogen chloride (Cl): chlorination of the aromatic ring | -0.878 | -0.850
CSc1nc(C#N)cc(C(N)=O)n1 + chlorine (ClCl) -> N#Cc1cc(C(N)=O)nc(SCCl)n1 + hydrogen chloride (Cl): chlorination of a saturated carbon | -1.072 | -1.032
CSc1nc(C#N)cc(C(N)=O)n1 + nitric acid (O[N+](=O)[O-]) -> CSc1nc(C#N)c([N+](=O)[O-])c(C(N)=O)n1 + water (O): nitration of the aromatic ring with nitric acid | -0.639 | -0.574